Enthalpies of homolysis (computed, isolated molecules, 298.15 K, some bonds left out, from a machine-learned potential, ±2 kJ/mol)

COCCCCCO:

| bond | radicals formed | enthalpy of homolysis (kJ/mol) |
| --- | --- | --- |
| O-H | COCCCCC[O] + hydrogen atom ([H]) | 437.9 |
| C-H | COC[CH]CCCO + hydrogen atom ([H]) | 408.5 |
| C-H | COCCC[CH]CO + hydrogen atom ([H]) | 406.8 |
| C-H | COCC[CH]CCO + hydrogen atom ([H]) | 405.1 |
| C-H | [CH2]OCCCCCO + hydrogen atom ([H]) | 404.5 |
| C-H | CO[CH]CCCCO + hydrogen atom ([H]) | 395.2 |
| C-O | [CH2]CCCCOC + hydroxyl radical ([OH]) | 394.3 |
| C-H | COCCCC[CH]O + hydrogen atom ([H]) | 388.5 |
| C-C | [CH2]COC + [CH2]CCO | 376.8 |
| C-C | [CH2]CCOC + [CH2]CO | 374.4 |
| C-C | [CH2]OC + [CH2]CCCO | 363.2 |
| C-C | [CH2]CCCOC + [CH2]O | 361.4 |
| C-O | methoxy radical (C[O]) + [CH2]CCCCO | 360.5 |
| C-O | methyl radical ([CH3]) + [O]CCCCCO | 349.2 |

COCCCCP(=O)(OC)OC:

| bond | radicals formed | enthalpy of homolysis (kJ/mol) |
| --- | --- | --- |
| O-P | COCCCC[P](=O)OC + methoxy radical (C[O]) | 458.9 |
| C-H | [CH2]OP(=O)(CCCCOC)OC + hydrogen atom ([H]) | 416.3 |
| C-H | COCCC[CH]P(=O)(OC)OC + hydrogen atom ([H]) | 415.6 |
| C-H | COC[CH]CCP(=O)(OC)OC + hydrogen atom ([H]) | 415.0 |
| C-H | COCC[CH]CP(=O)(OC)OC + hydrogen atom ([H]) | 403.3 |
| C-H | [CH2]OCCCCP(=O)(OC)OC + hydrogen atom ([H]) | 402.5 |
| C-H | CO[CH]CCCP(=O)(OC)OC + hydrogen atom ([H]) | 400.0 |
| C-P | [CH2]CCCOC + CO[P](=O)OC | 386.5 |
| C-O | COCCCCP([O])(=O)OC + methyl radical ([CH3]) | 379.0 |
| C-C | [CH2]CCOC + [CH2]P(=O)(OC)OC | 379.0 |
| C-C | [CH2]COC + [CH2]CP(=O)(OC)OC | 376.9 |
| C-C | [CH2]OC + [CH2]CCP(=O)(OC)OC | 366.2 |
| C-O | methoxy radical (C[O]) + [CH2]CCCP(=O)(OC)OC | 363.5 |
| C-O | methyl radical ([CH3]) + COP(=O)(CCCC[O])OC | 350.6 |

COOCCCCCc1ccccc1:

| bond | radicals formed | enthalpy of homolysis (kJ/mol) |
| --- | --- | --- |
| C-H | COOCCCCCc1cc[c]cc1 + hydrogen atom ([H]) | 472.5 |
| C-H | COOCCCCCc1c[c]ccc1 + hydrogen atom ([H]) | 470.5 |
| C-H | COOCCCCCc1[c]cccc1 + hydrogen atom ([H]) | 469.0 |
| C-C | [CH2]CCCCOOC + phenyl radical ([c]1ccccc1) | 434.8 |
| C-H | COOC[CH]CCCc1ccccc1 + hydrogen atom ([H]) | 416.6 |
| C-H | COOCC[CH]CCc1ccccc1 + hydrogen atom ([H]) | 411.5 |
| C-H | COOCCC[CH]Cc1ccccc1 + hydrogen atom ([H]) | 411.3 |
| C-C | [CH2]COOC + [CH2]CCc1ccccc1 | 380.9 |
| C-C | [CH2]CCOOC + [CH2]Cc1ccccc1 | 376.8 |
| C-H | COOCCCC[CH]c1ccccc1 + hydrogen atom ([H]) | 374.0 |
| C-C | [CH2]CCCOOC + benzyl radical ([CH2]c1ccccc1) | 326.4 |
| C-O | CO[O] + [CH2]CCCCc1ccccc1 | 291.6 |
| C-O | methyl radical ([CH3]) + [O]OCCCCCc1ccccc1 | 281.2 |
| O-O | methoxy radical (C[O]) + [O]CCCCCc1ccccc1 | 163.1 |

COOCCCCN:

| bond | radicals formed | enthalpy of homolysis (kJ/mol) |
| --- | --- | --- |
| C-H | COOCC[CH]CN + hydrogen atom ([H]) | 414.8 |
| C-H | COOC[CH]CCN + hydrogen atom ([H]) | 413.9 |
| N-H | COOCCCC[NH] + hydrogen atom ([H]) | 413.5 |
| C-H | COOCCC[CH]N + hydrogen atom ([H]) | 386.1 |
| C-C | [CH2]COOC + [CH2]CN | 378.6 |
| C-N | [CH2]CCCOOC + amino radical ([NH2]) | 357.7 |
| C-C | [CH2]CCOOC + [CH2]N | 341.9 |
| C-O | CO[O] + [CH2]CCCN | 289.5 |
| C-O | methyl radical ([CH3]) + NCCCCO[O] | 276.7 |
| O-O | methoxy radical (C[O]) + NCCCC[O] | 159.4 |

COOCCCCO:

| bond | radicals formed | enthalpy of homolysis (kJ/mol) |
| --- | --- | --- |
| O-H | COOCCCC[O] + hydrogen atom ([H]) | 446.8 |
| C-H | COOCC[CH]CO + hydrogen atom ([H]) | 413.2 |
| C-H | COOC[CH]CCO + hydrogen atom ([H]) | 412.6 |
| C-O | [CH2]CCCOOC + hydroxyl radical ([OH]) | 400.7 |
| C-H | COOCCC[CH]O + hydrogen atom ([H]) | 394.6 |
| C-C | [CH2]COOC + [CH2]CO | 385.5 |
| C-C | [CH2]CCOOC + [CH2]O | 367.0 |
| C-O | CO[O] + [CH2]CCCO | 296.2 |
| C-O | methyl radical ([CH3]) + [O]OCCCCO | 283.5 |
| O-O | methoxy radical (C[O]) + [O]CCCCO | 162.8 |

COP(=O)(CCCCC#N)OC:

| bond | radicals formed | enthalpy of homolysis (kJ/mol) |
| --- | --- | --- |
| C-C | [CH2]CCCP(=O)(OC)OC + [C]#N | 514.7 |
| O-P | methoxy radical (C[O]) + CO[P](=O)CCCCC#N | 458.8 |
| C-H | [CH2]OP(=O)(CCCCC#N)OC + hydrogen atom ([H]) | 418.2 |
| C-H | COP(=O)(CC[CH]CC#N)OC + hydrogen atom ([H]) | 415.3 |
| C-H | COP(=O)([CH]CCCC#N)OC + hydrogen atom ([H]) | 412.5 |
| C-H | COP(=O)(C[CH]CCC#N)OC + hydrogen atom ([H]) | 404.7 |
| C-H | COP(=O)(CCC[CH]C#N)OC + hydrogen atom ([H]) | 390.7 |
| C-P | CO[P](=O)OC + [CH2]CCCC#N | 388.8 |
| C-C | [CH2]CP(=O)(OC)OC + [CH2]CC#N | 383.3 |
| C-C | [CH2]P(=O)(OC)OC + [CH2]CCC#N | 382.9 |
| C-O | methyl radical ([CH3]) + COP([O])(=O)CCCCC#N | 380.2 |
| C-C | [CH2]CCP(=O)(OC)OC + [CH2]C#N | 356.2 |

COP(=O)(CCCCF)OC:

| bond | radicals formed | enthalpy of homolysis (kJ/mol) |
| --- | --- | --- |
| C-F | [CH2]CCCP(=O)(OC)OC + fluorine atom ([F]) | 476.7 |
| O-P | methoxy radical (C[O]) + CO[P](=O)CCCCF | 459.2 |
| C-H | COP(=O)(CC[CH]CF)OC + hydrogen atom ([H]) | 418.3 |
| C-H | COP(=O)(CCC[CH]F)OC + hydrogen atom ([H]) | 415.8 |
| C-H | COP(=O)([CH]CCCF)OC + hydrogen atom ([H]) | 414.4 |
| C-H | [CH2]OP(=O)(CCCCF)OC + hydrogen atom ([H]) | 413.4 |
| C-H | COP(=O)(C[CH]CCF)OC + hydrogen atom ([H]) | 410.3 |
| C-C | [CH2]CCP(=O)(OC)OC + [CH2]F | 388.1 |
| C-P | CO[P](=O)OC + [CH2]CCCF | 385.9 |
| C-C | [CH2]P(=O)(OC)OC + [CH2]CCF | 378.3 |
| C-O | methyl radical ([CH3]) + COP([O])(=O)CCCCF | 377.7 |
| C-C | [CH2]CP(=O)(OC)OC + [CH2]CF | 377.2 |

COP(=O)(OC)OCCCCC#N:

| bond | radicals formed | enthalpy of homolysis (kJ/mol) |
| --- | --- | --- |
| C-C | [CH2]CCCOP(=O)(OC)OC + [C]#N | 512.2 |
| O-P | CO[P](=O)OC + N#CCCCC[O] | 479.1 |
| O-P | methoxy radical (C[O]) + CO[P](=O)OCCCCC#N | 475.5 |
| C-H | [CH2]OP(=O)(OC)OCCCCC#N + hydrogen atom ([H]) | 419.0 |
| C-H | COP(=O)(OC)OC[CH]CCC#N + hydrogen atom ([H]) | 418.2 |
| C-H | COP(=O)(OC)OCC[CH]CC#N + hydrogen atom ([H]) | 417.1 |
| C-H | COP(=O)(OC)O[CH]CCCC#N + hydrogen atom ([H]) | 414.2 |
| C-C | [CH2]COP(=O)(OC)OC + [CH2]CC#N | 392.8 |
| C-O | COP([O])(=O)OC + [CH2]CCCC#N | 392.6 |
| C-H | COP(=O)(OC)OCCC[CH]C#N + hydrogen atom ([H]) | 390.5 |
| C-O | methyl radical ([CH3]) + COP([O])(=O)OCCCCC#N | 387.4 |
| C-C | [CH2]OP(=O)(OC)OC + [CH2]CCC#N | 386.5 |
| C-C | [CH2]CCOP(=O)(OC)OC + [CH2]C#N | 356.2 |